# Calculated vibrations (isolated molecules, harmonic)

## CN(c1nnc[nH]1)c1cc2ncnc(C#N)c2nc1OC(F)(F)F, C12H7F3N8O

Frequencies (harmonic, cm-1): 23, 35, 41, 55, 63, 80, 82, 117, 134, 150, 161, 195, 248, 261, 288, 292, 321, 333, 338, 409, 411, 452, 461, 469, 501, 531, 536, 562, 584, 596, 606, 629, 634, 664, 678, 711, 722, 748, 775, 783, 826, 844, 859, 902, 918, 947, 964, 984, 1019, 1039, 1054, 1101, 1119, 1150, 1152, 1187, 1216, 1243, 1262, 1268, 1274, 1276, 1287, 1321, 1380, 1385, 1408, 1446, 1460, 1486, 1495, 1500, 1517, 1526, 1535, 1588, 1607, 1612, 1662, 2292, 3025, 3115, 3153, 3204, 3232, 3278, 3670
Zero-point energy: 127.9 kcal/mol
Entropy at 298.15 K (vibrations below 60 cm^-1 counted as 60): 603.2 J/(mol K)
Rotational constants (GHz): 0.383, 0.196, 0.143

## CN(c1nnccc1F)c1nncn1C(=O)O, C8H7FN6O2

Frequencies (harmonic, cm-1): 44, 51, 72, 92, 126, 157, 165, 180, 221, 235, 296, 311, 333, 382, 448, 477, 492, 525, 548, 580, 615, 624, 650, 687, 726, 734, 778, 783, 829, 843, 863, 910, 957, 972, 1032, 1048, 1095, 1122, 1155, 1157, 1176, 1218, 1225, 1271, 1297, 1319, 1329, 1396, 1427, 1457, 1470, 1492, 1497, 1521, 1552, 1599, 1610, 1648, 1843, 3054, 3145, 3185, 3204, 3226, 3296, 3799
Zero-point energy: 105.2 kcal/mol
Entropy at 298.15 K (vibrations below 60 cm^-1 counted as 60): 495.9 J/(mol K)
Rotational constants (GHz): 0.792, 0.412, 0.340

## CN(c1nncn1[C@H](O)c1cocn1)C1CCOCC1, C12H17N5O3

Frequencies (harmonic, cm-1): 22, 40, 48, 59, 61, 91, 131, 154, 191, 198, 225, 237, 248, 268, 317, 328, 364, 382, 405, 444, 473, 487, 516, 550, 591, 626, 661, 675, 686, 744, 766, 786, 814, 832, 833, 839, 845, 869, 897, 930, 938, 960, 992, 1002, 1009, 1039, 1047, 1068, 1088, 1113, 1124, 1136, 1146, 1148, 1173, 1192, 1201, 1211, 1216, 1241, 1258, 1264, 1280, 1290, 1310, 1321, 1340, 1344, 1356, 1369, 1386, 1400, 1404, 1409, 1427, 1443, 1460, 1476, 1486, 1493, 1502, 1504, 1512, 1514, 1541, 1555, 1559, 1640, 2980, 2986, 2990, 3014, 3035, 3042, 3087, 3095, 3102, 3112, 3112, 3117, 3146, 3269, 3286, 3312, 3569
Zero-point energy: 191.2 kcal/mol
Entropy at 298.15 K (vibrations below 60 cm^-1 counted as 60): 561.8 J/(mol K)
Rotational constants (GHz): 0.614, 0.227, 0.197

## CN(c1nncnc1B(O)O)[C@H](NOC=O)SC(C)(C)C, C10H18BN5O4S

Frequencies (harmonic, cm-1): 27, 39, 43, 47, 59, 74, 95, 104, 121, 126, 163, 172, 206, 220, 244, 248, 259, 272, 286, 299, 306, 324, 330, 354, 359, 372, 386, 394, 408, 421, 448, 525, 539, 552, 581, 595, 600, 659, 675, 701, 711, 780, 814, 834, 841, 850, 878, 935, 947, 954, 958, 972, 989, 1019, 1029, 1052, 1054, 1058, 1102, 1106, 1121, 1131, 1152, 1160, 1189, 1206, 1226, 1253, 1263, 1274, 1279, 1373, 1381, 1392, 1400, 1402, 1424, 1429, 1451, 1468, 1475, 1478, 1481, 1492, 1495, 1497, 1505, 1514, 1520, 1532, 1543, 1559, 1795, 3027, 3029, 3033, 3033, 3072, 3102, 3105, 3108, 3120, 3121, 3131, 3141, 3163, 3192, 3216, 3497, 3757, 3844
Zero-point energy: 193.1 kcal/mol
Entropy at 298.15 K (vibrations below 60 cm^-1 counted as 60): 646.6 J/(mol K)
Rotational constants (GHz): 0.460, 0.221, 0.201

## CN(c1nnco1)C(F)F, C4H5F2N3O

Frequencies (harmonic, cm-1): 48, 62, 146, 149, 184, 285, 296, 390, 488, 539, 596, 639, 737, 809, 823, 940, 960, 990, 1044, 1070, 1108, 1137, 1166, 1191, 1267, 1319, 1381, 1424, 1468, 1474, 1499, 1522, 1572, 1671, 3065, 3151, 3172, 3183, 3304
Zero-point energy: 66.1 kcal/mol
Entropy at 298.15 K (vibrations below 60 cm^-1 counted as 60): 395.0 J/(mol K)
Rotational constants (GHz): 3.012, 0.884, 0.783